# Computed reaction enthalpies from bond strengths (gas phase, 298.15 K, bond dissociation enthalpies in kJ/mol, ±2 kJ/mol)

C=CS(=O)(=O)CCCl + chloromethane (CCl) → C=CS(=O)(=O)CCC + chlorine (ClCl)
Broken: C-Cl in C=CS(=O)(=O)CCCl 344, C-Cl in chloromethane (CCl) 350
Formed: C-C in C=CS(=O)(=O)CCC 374, Cl-Cl in chlorine (ClCl) 242
ΔH = 694 - 616 = 78 kJ/mol

C=CS(=O)(=O)CCS + water (O) → C=CS(=O)(=O)CCO + hydrogen sulfide (S)
Broken: C-S in C=CS(=O)(=O)CCS 307, O-H in water (O) 496
Formed: C-O in C=CS(=O)(=O)CCO 399, S-H in hydrogen sulfide (S) 380
ΔH = 803 - 779 = 24 kJ/mol